Tautomers (calculated, isolated molecules, 298.15 K, ±0.4 kcal/mol)

tautomer A,tautomer B,ΔH (A to B) (kcal/mol),ΔG (A to B) (kcal/mol)
CCC(=O)OCCCl,CC=C(O)OCCCl,26.0,25.3
CCC(=O)OCCN,CC=C(O)OCCN,24.9,25.5
CCC(=O)OCCO,CC=C(O)OCCO,26.9,27.1
CCC(=O)OCCl,CC=C(O)OCCl,24.4,24.4